# Computed geometry and vibrations of C#C/C=C/[C@H]1C[C@H]1CCO, C9H12O (gas phase, Å, at the energy minimum)

22
C#C/C=C/[C@H]1C[C@H]1CCO C9H12O
C 0.6803 3.4774 2.7602
C 0.6862 2.9032 1.6969
C 0.6838 2.2546 0.4290
C 0.8637 0.9330 0.2805
C 0.8635 0.2530 -1.0189
C 1.7181 -0.9832 -1.2141
C 0.2316 -1.1175 -1.1880
C -0.4672 -1.7971 -0.0404
C -1.8600 -1.2503 0.1874
O -2.6258 -1.5272 -0.9800
H 0.6790 3.9754 3.6971
H 0.5271 2.8795 -0.4420
H 1.0261 0.3331 1.1684
H 0.7751 0.9118 -1.8721
H 2.2400 -1.0896 -2.1525
H 2.2624 -1.3301 -0.3465
H -0.2512 -1.2609 -2.1439
H -0.5393 -2.8674 -0.2440
H 0.1082 -1.6883 0.8802
H -1.8070 -0.1726 0.3660
H -2.3111 -1.7251 1.0629
H -3.4836 -1.1118 -0.8861

Frequencies (harmonic, cm-1): 38, 79, 98, 114, 142, 186, 249, 283, 292, 343, 383, 426, 502, 524, 592, 604, 655, 746, 833, 844, 872, 889, 933, 977, 980, 1010, 1039, 1062, 1082, 1110, 1140, 1142, 1193, 1225, 1249, 1262, 1279, 1310, 1328, 1358, 1409, 1440, 1456, 1484, 1502, 1527, 1679, 2155, 3009, 3041, 3057, 3091, 3137, 3160, 3163, 3171, 3183, 3232, 3465, 3863
Zero-point energy: 5.058 eV
Entropy at 298.15 K (vibrations below 60 cm^-1 counted as 60): 433.7 J/(mol K)
Rotational constants (GHz): 1.924, 0.677, 0.553